Isomers, computed (isolated molecules, 298.15 K):

C11H20N4O3S3 (±0.9 kcal/mol)

isomer	relative enthalpy (kcal/mol)
CC(C)C(C)(C)[C@H]1NC[C@@](Sc2nnco2)(S(N)(=O)=O)S1	5.8
CC[C@H]1S[C@]2(S(N)(=O)=O)[C@H](CCO)CS[C@]2(C#N)N1CN	0.0

C9H9NO3 (±0.6 kcal/mol)

isomer	relative enthalpy (kcal/mol)
N#CCC(=O)C[C@H](O)c1ccco1	55.1
C=C/C=C(\CC#N)C(=O)C(=O)OC	63.2
O=C[C@H](Cc1ccncc1)C(=O)O	27.0
CC(=O)Nc1ccc(C(=O)O)cc1	0.0

C7H14N2O (±0.2 kcal/mol)

isomer	relative enthalpy (kcal/mol)
CN(C)/C=C/[C@H]1COCN1	0.0
CN(C)/C=C\[C@H]1COCN1	3.2

C8H11BrO (±0.2 kcal/mol)

isomer	relative enthalpy (kcal/mol)
C=C(CO/C=C\Br)C1CC1	0.0
C=C(CO/C=C/Br)C1CC1	0.7

C17H24ClNO2 (±0.3 kcal/mol)

isomer	relative enthalpy (kcal/mol)
CO[C@H](c1ccnc(C(C)(C)CCl)c1)[C@@H]1C[C@@H](C(C)=O)C1	0.7
CO[C@H](c1ccnc(C(C)(C)CCl)c1)[C@@H]1C[C@H](C(C)=O)C1	0.0

C5H8O3 (±0.18 kcal/mol)

isomer	relative enthalpy (kcal/mol)
COC(=O)/C=C/CO	0.0
COC(=O)/C=C\CO	0.5

C4H7NO (±0.3 kcal/mol)

isomer	relative enthalpy (kcal/mol)
COCCC#N	13.2
CC/N=C/C=O	15.7
C=CCCN=O	62.2
N/C=C\[C@H]1CO1	34.2
C=NCC(C)=O	13.9
CCOCC#N	14.2
C/C=N/C(C)=O	0.0
CC1=NOCC1	32.1

C8H7FOS (±0.5 kcal/mol)

isomer	relative enthalpy (kcal/mol)
Fc1cc2c(cc1S)CCO2	10.6
O=C(CS)c1cccc(F)c1	5.4
CC(=O)c1cccc(F)c1S	3.6
O=C[C@H](F)/C=C/c1cccs1	28.2
O=C(S)Cc1ccc(F)cc1	0.0
CC(=O)c1cccc(S)c1F	4.0
O=C(CF)c1cccc(S)c1	9.3